**Effects of one substituent (calculated, isolated molecules, 298.15 K, ±0.5 kcal/mol)**

Deprotonation enthalpy:

substituent	molecule	product	deprotonation enthalpy (kcal/mol)
carbamoyl	N#CCOCC(N)=O	N#CCO[CH-]C(N)=O	364.3
cyano	N#CCOCC#N	N#C[CH-]OCC#N	361.4
acetyl	CC(=O)COCC#N	CC(=O)[CH-]OCC#N	353.0
formyl	N#CCOCC=O	N#CCO[CH-]C=O	349.4
methylsulfonyl	CS(=O)(=O)COCC#N	CS(=O)(=O)[CH-]OCC#N	356.4
methoxycarbonyl	COC(=O)COCC#N	COC(=O)[CH-]OCC#N	360.7
nitro	N#CCOC[N+](=O)[O-]	N#CCO[CH-][N+](=O)[O-]	345.4
carboxy	N#CCOCC(=O)O	N#CCO[CH-]C(=O)O	356.8

substituent	molecule	product	deprotonation enthalpy (kcal/mol)
methylthio	CSC(C)C(=O)O	CS[C-](C)C(=O)O	357.1
methoxymethyl	COCC(C)C(=O)O	COC[C-](C)C(=O)O	362.4
methoxycarbonyl	COC(=O)C(C)C(=O)O	COC(=O)[C-](C)C(=O)O	336.5
phenoxy	CC(Oc1ccccc1)C(=O)O	C[C-](Oc1ccccc1)C(=O)O	362.1
allyl	C=CCC(C)C(=O)O	C=CC[C-](C)C(=O)O	366.5
dimethylamino	CC(C(=O)O)N(C)C	C[C-](C(=O)O)N(C)C	368.8
2-furyl	CC(C(=O)O)c1ccco1	C[C-](C(=O)O)c1ccco1	351.6
cyclopropyl	CC(C(=O)O)C1CC1	C[C-](C(=O)O)C1CC1	369.0
amino	CC(N)C(=O)O (alanine)	C[C-](N)C(=O)O	370.4
hydroxy	CC(O)C(=O)O (lactic acid)	C[C-](O)C(=O)O	368.9
mercapto	CC(S)C(=O)O	C[C-](S)C(=O)O	357.0
fluoro	CC(F)C(=O)O	C[C-](F)C(=O)O	368.9

Proton affinity:

substituent	molecule	product	proton affinity (kcal/mol)
acetoxy	CC(=O)OCOC(=O)c1cccc(C2CC2)c1	CC(=O)OC[OH+]C(=O)c1cccc(C2CC2)c1	189.8
methylsulfonyl	CS(=O)(=O)COC(=O)c1cccc(C2CC2)c1	CS(=O)(=O)C[OH+]C(=O)c1cccc(C2CC2)c1	183.1
methoxycarbonyl	COC(=O)COC(=O)c1cccc(C2CC2)c1	COC(=O)C[OH+]C(=O)c1cccc(C2CC2)c1	191.3
hydroxy	O=C(OCO)c1cccc(C2CC2)c1	O=C([OH+]CO)c1cccc(C2CC2)c1	184.4
tert-butyl	CC(C)(C)COC(=O)c1cccc(C2CC2)c1	CC(C)(C)C[OH+]C(=O)c1cccc(C2CC2)c1	189.7
mercapto	O=C(OCS)c1cccc(C2CC2)c1	O=C([OH+]CS)c1cccc(C2CC2)c1	184.6
isopropyl	CC(C)COC(=O)c1cccc(C2CC2)c1	CC(C)C[OH+]C(=O)c1cccc(C2CC2)c1	189.7
methyl	CCOC(=O)c1cccc(C2CC2)c1	CC[OH+]C(=O)c1cccc(C2CC2)c1	187.5
methylthio	CSCOC(=O)c1cccc(C2CC2)c1	CSC[OH+]C(=O)c1cccc(C2CC2)c1	188.7
vinyl	C=CCOC(=O)c1cccc(C2CC2)c1	C=CC[OH+]C(=O)c1cccc(C2CC2)c1	187.2
cyclopropyl	O=C(OCC1CC1)c1cccc(C2CC2)c1	O=C([OH+]CC1CC1)c1cccc(C2CC2)c1	189.6
hydroxymethyl	O=C(OCCO)c1cccc(C2CC2)c1	O=C([OH+]CCO)c1cccc(C2CC2)c1	191.0